## Computed bonds broken and formed (gas phase, 298.15 K, bond dissociation enthalpies in kJ/mol, machine-learned potential, ±2 kJ/mol)

C=C(C)CSCC(F)F + Br (hydrogen bromide) → FC(F)CBr + C=C(C)CS; broken C-S in C=C(C)CSCC(F)F 322, Br-H in Br (hydrogen bromide) 365; formed C-Br in FC(F)CBr 293, S-H in C=C(C)CS 366; ΔH 687 - 659 = 28 kJ/mol

C=C(C)CSCCl + OO (hydrogen peroxide) → C=C(O)CSCCl + CO (methanol); broken C-C in C=C(C)CSCCl 421, O-O in OO (hydrogen peroxide) 210; formed C-O in C=C(O)CSCCl 460, C-O in CO (methanol) 384; ΔH 631 - 844 = -213 kJ/mol

C=CCCSCc1ccc(C(F)(F)F)cc1 + [H][H] (hydrogen) → FC(F)(F)c1ccccc1 (trifluoromethylbenzene) + C=CCCSC; broken C-C in C=CCCSCc1ccc(C(F)(F)F)cc1 405, H-H in [H][H] (hydrogen) 435; formed C-H in FC(F)(F)c1ccccc1 (trifluoromethylbenzene) 473, C-H in C=CCCSC 391; ΔH 840 - 864 = -24 kJ/mol

C=CCSCC + O (water) → C=CCO (allyl alcohol) + CCS; broken C-S in C=CCSCC 251, O-H in O (water) 496; formed C-O in C=CCO (allyl alcohol) 331, S-H in CCS 364; ΔH 747 - 695 = 52 kJ/mol